Conformers (computed, isolated molecules, atoms numbered as in the SMILES, hydrogens last, from a machine-learned potential, ±0.4 kJ/mol)

CP(C)CO/C=C\c1ccc(C(F)(F)F)cc1:

conformer: shape | relative energy (kJ/mol)
1: C1-P2-C4-O5 51°; P2-C4-O5-C6 101°; C4-O5-C6-C7 -165°; C6-C7-C8-C9 171°; C10-C11-C12-F13 21° | 0.00
2: C1-P2-C4-O5 50°; P2-C4-O5-C6 179°; C4-O5-C6-C7 178°; C6-C7-C8-C9 3°; C10-C11-C12-F13 174° | 0.06
3: C1-P2-C4-O5 51°; P2-C4-O5-C6 180°; C4-O5-C6-C7 -174°; C6-C7-C8-C9 -5°; C10-C11-C12-F13 -12° | 0.19
4: C1-P2-C4-O5 -69°; P2-C4-O5-C6 -75°; C4-O5-C6-C7 167°; C6-C7-C8-C9 -176°; C10-C11-C12-F13 -173° | 4.43
5: C1-P2-C4-O5 -74°; P2-C4-O5-C6 -179°; C4-O5-C6-C7 -170°; C6-C7-C8-C9 -8°; C10-C11-C12-F13 6° | 6.66

CP(C)CO/C=C/c1ccc(F)cc1:

1: C1-P2-C4-O5 -51°; P2-C4-O5-C6 178°; C4-O5-C6-C7 1°; C6-C7-C8-C9 -155° | 0.00
2: C1-P2-C4-O5 -176°; P2-C4-O5-C6 -178°; C4-O5-C6-C7 -1°; C6-C7-C8-C9 -28° | 5.78
3: C1-P2-C4-O5 171°; P2-C4-O5-C6 80°; C4-O5-C6-C7 -4°; C6-C7-C8-C9 153° | 7.27
4: C1-P2-C4-O5 53°; P2-C4-O5-C6 101°; C4-O5-C6-C7 -6°; C6-C7-C8-C9 155° | 7.35
5: C1-P2-C4-O5 -46°; P2-C4-O5-C6 98°; C4-O5-C6-C7 -1°; C6-C7-C8-C9 -155° | 8.15